**Deprotonation enthalpies (calculated, isolated molecules, 298.15 K, from a machine-learned potential, ±0.5 kcal/mol)**

**COC(O)(S)CC1CC1**

| ion formed | atom | deprotonation enthalpy (kcal/mol) |
| --- | --- | --- |
| COC(O)([S-])CC1CC1 | S | 339.3 |

**COC(O)CBr**

| ion formed | atom | deprotonation enthalpy (kcal/mol) |
| --- | --- | --- |
| COC([O-])CBr | O | 355.4 |

**COC(O)CC(=O)O**

| ion formed | atom | deprotonation enthalpy (kcal/mol) |
| --- | --- | --- |
| COC(O)CC(=O)[O-] | O | 334.3 |
| COC([O-])CC(=O)O | O | 349.3 |
| COC(O)[CH-]C(=O)O | C | 358.8 |

**COC(O)CC(F)(F)F**

| ion formed | atom | deprotonation enthalpy (kcal/mol) |
| --- | --- | --- |
| COC([O-])CC(F)(F)F | O | 355.3 |

**COC(O)CC(N)=O**

| ion formed | atom | deprotonation enthalpy (kcal/mol) |
| --- | --- | --- |
| COC(O)CC([NH-])=O | N | 349.9 |
| COC([O-])CC(N)=O | O | 349.9 |
| COC(O)[CH-]C(N)=O | C | 361.8 |

**COC(O)CCC(=O)O**

| ion formed | atom | deprotonation enthalpy (kcal/mol) |
| --- | --- | --- |
| COC(O)CCC(=O)[O-] | O | 333.7 |
| COC(O)C[CH-]C(=O)O | C | 357.0 |